Enthalpies of homolysis, calculated (gas phase, 298.15 K, ±0.4 kcal/mol):

O=COCCC1CCC1

| bond | radicals formed | enthalpy of homolysis (kcal/mol) |
| --- | --- | --- |
| C-C | [CH2]OC=O + [CH2]C1CCC1 | 89.1 |
| C-C | [CH2]COC=O + [CH]1CCC1 | 91.5 |
| C-O | [O]C=O + [CH2]CC1CCC1 | 92.4 |
| C-H | O=CO[CH]CC1CCC1 + [H] (hydrogen atom) | 98.2 |
| C-H | O=[C]OCCC1CCC1 + [H] (hydrogen atom) | 98.8 |
| C-H | O=COCC[C]1CCC1 + [H] (hydrogen atom) | 98.9 |
| C-H | O=COC[CH]C1CCC1 + [H] (hydrogen atom) | 99.8 |
| C-H | O=COCCC1C[CH]C1 + [H] (hydrogen atom) | 100.1 |
| C-O | [CH]=O (formyl radical) + [O]CCC1CCC1 | 100.2 |
| C-H | O=COCCC1[CH]CC1 + [H] (hydrogen atom) | 100.5 |

O=COCCCF

| bond | radicals formed | enthalpy of homolysis (kcal/mol) |
| --- | --- | --- |
| C-C | [CH2]OC=O + [CH2]CF | 90.7 |
| C-O | [O]C=O + [CH2]CCF | 92.2 |
| C-C | [CH2]COC=O + [CH2]F | 93.0 |
| C-H | O=CO[CH]CCF + [H] (hydrogen atom) | 98.8 |
| C-H | O=[C]OCCCF + [H] (hydrogen atom) | 99.1 |
| C-O | [CH]=O (formyl radical) + [O]CCCF | 99.7 |
| C-H | O=COCC[CH]F + [H] (hydrogen atom) | 100.1 |
| C-H | O=COC[CH]CF + [H] (hydrogen atom) | 101.0 |
| C-F | [CH2]CCOC=O + [F] (fluorine atom) | 113.3 |

O=COCCS

| bond | radicals formed | enthalpy of homolysis (kcal/mol) |
| --- | --- | --- |
| C-S | [CH2]COC=O + [SH] (sulfanyl radical) | 75.5 |
| C-C | [CH2]OC=O + [CH2]S | 83.5 |
| S-H | O=COCC[S] + [H] (hydrogen atom) | 87.4 |
| C-O | [O]C=O + [CH2]CS | 91.0 |
| C-H | O=COC[CH]S + [H] (hydrogen atom) | 92.9 |
| C-H | O=CO[CH]CS + [H] (hydrogen atom) | 97.3 |
| C-H | O=[C]OCCS + [H] (hydrogen atom) | 99.3 |
| C-O | [CH]=O (formyl radical) + [O]CCS | 99.7 |

O=COCC[N+](=O)[O-]

| bond | radicals formed | enthalpy of homolysis (kcal/mol) |
| --- | --- | --- |
| C-N | [CH2]COC=O + O=[N+][O-] | 60.8 |
| C-C | [CH2]OC=O + [CH2][N+](=O)[O-] | 89.0 |
| C-O | [O]C=O + [CH2]C[N+](=O)[O-] | 91.3 |
| C-H | O=CO[CH]C[N+](=O)[O-] + [H] (hydrogen atom) | 98.2 |
| C-H | O=COC[CH][N+](=O)[O-] + [H] (hydrogen atom) | 100.4 |
| C-O | [CH]=O (formyl radical) + [O]CC[N+](=O)[O-] | 100.4 |
| C-H | O=[C]OCC[N+](=O)[O-] + [H] (hydrogen atom) | 100.4 |